Vibrations (computed, gas phase, harmonic):

**CP(C)[C@H]1CCC[C@]2(Cl)CN(C(F)(F)F)C[C@H]2C[C@@H]1C(C)(C)C, C17H30ClF3NP**

Vibrational wavenumbers, cm⁻¹: 23, 52, 60, 65, 81, 93, 107, 130, 138, 166, 171, 185, 194, 206, 216, 226, 238, 248, 254, 268, 277, 281, 296, 299, 319, 324, 333, 345, 358, 368, 385, 413, 421, 440, 474, 475, 495, 516, 538, 568, 604, 615, 625, 644, 684, 698, 707, 717, 789, 800, 827, 828, 837, 845, 874, 897, 908, 919, 945, 951, 962, 964, 969, 979, 1005, 1016, 1029, 1034, 1045, 1055, 1085, 1091, 1100, 1118, 1126, 1136, 1146, 1175, 1184, 1194, 1217, 1238, 1244, 1250, 1258, 1270, 1283, 1287, 1294, 1307, 1313, 1314, 1329, 1339, 1345, 1369, 1374, 1375, 1381, 1388, 1394, 1395, 1401, 1402, 1409, 1420, 1432, 1463, 1473, 1474, 1484, 1486, 1490, 1491, 1494, 1497, 1501, 1509, 1512, 1513, 1523, 1524, 1529, 3006, 3008, 3016, 3019, 3020, 3021, 3024, 3026, 3030, 3034, 3038, 3047, 3063, 3069, 3074, 3090, 3092, 3093, 3100, 3103, 3103, 3105, 3106, 3114, 3117, 3120, 3123, 3126, 3132, 3146
Zero-point energy: 12.419 eV
Entropy at 298.15 K (vibrations below 60 cm^-1 counted as 60): 682.7 J/(mol K)
Rotational constants (GHz): 0.332, 0.140, 0.123

**CP(C)[C@H]1CCC[C@]2(Cl)CN(C(F)(F)F)C[C@@H]2C[C@H]1C(C)(C)C, C17H30ClF3NP**

Vibrational wavenumbers, cm⁻¹: 24, 46, 57, 68, 75, 87, 102, 118, 146, 152, 170, 185, 198, 211, 225, 239, 257, 266, 279, 284, 287, 295, 306, 309, 334, 346, 355, 365, 382, 388, 397, 412, 424, 428, 450, 469, 471, 513, 559, 588, 614, 622, 652, 688, 708, 720, 724, 731, 756, 808, 828, 832, 840, 854, 869, 890, 906, 918, 931, 942, 950, 958, 963, 973, 992, 1006, 1031, 1044, 1047, 1054, 1065, 1082, 1095, 1107, 1126, 1147, 1152, 1174, 1196, 1206, 1210, 1216, 1239, 1247, 1250, 1256, 1264, 1278, 1287, 1302, 1312, 1319, 1322, 1329, 1338, 1356, 1365, 1375, 1378, 1388, 1397, 1399, 1402, 1403, 1408, 1413, 1435, 1464, 1470, 1473, 1476, 1485, 1490, 1491, 1494, 1497, 1511, 1515, 1516, 1519, 1524, 1529, 1535, 2973, 2999, 3018, 3019, 3021, 3024, 3028, 3032, 3034, 3036, 3041, 3048, 3052, 3075, 3089, 3092, 3094, 3097, 3103, 3105, 3106, 3107, 3113, 3116, 3119, 3123, 3128, 3134, 3139, 3169
Zero-point energy: 12.434 eV
Entropy at 298.15 K (vibrations below 60 cm^-1 counted as 60): 678.2 J/(mol K)
Rotational constants (GHz): 0.381, 0.129, 0.115

**C[Si](C)(C)CC(=O)OP(=O)(O)O, C5H13O5PSi**

Vibrational wavenumbers, cm⁻¹: 20, 43, 58, 86, 115, 147, 156, 165, 169, 200, 203, 219, 235, 254, 279, 297, 358, 373, 436, 463, 481, 557, 576, 642, 682, 687, 699, 710, 728, 738, 785, 815, 843, 873, 880, 894, 916, 959, 991, 1073, 1111, 1141, 1154, 1270, 1294, 1299, 1307, 1348, 1454, 1456, 1458, 1463, 1470, 1472, 1480, 1762, 3024, 3030, 3030, 3075, 3109, 3112, 3113, 3114, 3116, 3119, 3146, 3641, 3853
Zero-point energy: 5.160 eV
Entropy at 298.15 K (vibrations below 60 cm^-1 counted as 60): 529.0 J/(mol K)
Rotational constants (GHz): 1.414, 0.408, 0.383

**Nc1cc2cccc(Br)c2[nH]1, C8H7BrN2**

Vibrational wavenumbers, cm⁻¹: 130, 132, 135, 212, 260, 302, 319, 330, 391, 505, 508, 528, 575, 615, 650, 712, 727, 745, 783, 792, 874, 893, 933, 969, 1016, 1069, 1121, 1159, 1192, 1214, 1242, 1320, 1354, 1382, 1467, 1492, 1531, 1598, 1626, 1663, 1680, 3187, 3201, 3215, 3252, 3539, 3642, 3665
Zero-point energy: 3.710 eV
Entropy at 298.15 K (vibrations below 60 cm^-1 counted as 60): 402.3 J/(mol K)
Rotational constants (GHz): 1.208, 0.617, 0.409